Conformers (calculated, isolated molecules, atoms numbered as in the SMILES, hydrogens last, ±0.4 kJ/mol):

FC(F)/C=C\COC(F)(F)F:

| conformer | shape | energy above the lowest (kJ/mol) |
| --- | --- | --- |
| 1 | F1-C2-C4-C5 104°; C4-C5-C6-O7 131°; C5-C6-O7-C8 172°; C6-O7-C8-F9 -62° | 0.0 |
| 2 | F1-C2-C4-C5 95°; C4-C5-C6-O7 132°; C5-C6-O7-C8 170°; C6-O7-C8-F9 58° | 0.1 |
| 3 | F1-C2-C4-C5 -165°; C4-C5-C6-O7 -146°; C5-C6-O7-C8 -176°; C6-O7-C8-F9 61° | 0.7 |
| 4 | F1-C2-C4-C5 150°; C4-C5-C6-O7 150°; C5-C6-O7-C8 173°; C6-O7-C8-F9 178° | 0.8 |
| 5 | F1-C2-C4-C5 67°; C4-C5-C6-O7 22°; C5-C6-O7-C8 -171°; C6-O7-C8-F9 62° | 3.7 |

C=C[C@@H](O/C=C/c1ccc(F)cc1)OC(F)(F)F:

| conformer | shape | energy above the lowest (kJ/mol) |
| --- | --- | --- |
| 1 | C1-C2-C3-O4 -133°; C2-C3-O4-C5 58°; C3-O4-C5-C6 -179°; C5-C6-C7-C8 -165°; C2-C3-O14-C15 155° | 0.0 |
| 2 | C1-C2-C3-O4 17°; C2-C3-O4-C5 65°; C3-O4-C5-C6 -178°; C5-C6-C7-C8 160°; C2-C3-O14-C15 155° | 1.0 |
| 3 | C1-C2-C3-O4 128°; C2-C3-O4-C5 -170°; C3-O4-C5-C6 174°; C5-C6-C7-C8 -20°; C2-C3-O14-C15 107° | 1.0 |
| 4 | C1-C2-C3-O4 9°; C2-C3-O4-C5 -168°; C3-O4-C5-C6 -158°; C5-C6-C7-C8 22°; C2-C3-O14-C15 110° | 2.3 |

C=C[C@@H](O/C=C\c1ccc(F)cc1)OC(F)(F)F:

| conformer | shape | energy above the lowest (kJ/mol) |
| --- | --- | --- |
| 1 | C1-C2-C3-O4 16°; C2-C3-O4-C5 65°; C3-O4-C5-C6 -174°; C5-C6-C7-C8 176°; C2-C3-O14-C15 153° | 0.0 |
| 2 | C1-C2-C3-O4 126°; C2-C3-O4-C5 -171°; C3-O4-C5-C6 178°; C5-C6-C7-C8 180°; C2-C3-O14-C15 106° | 0.4 |
| 3 | C1-C2-C3-O4 11°; C2-C3-O4-C5 -164°; C3-O4-C5-C6 -176°; C5-C6-C7-C8 10°; C2-C3-O14-C15 109° | 0.6 |
| 4 | C1-C2-C3-O4 111°; C2-C3-O4-C5 61°; C3-O4-C5-C6 -165°; C5-C6-C7-C8 -6°; C2-C3-O14-C15 156° | 3.6 |
| 5 | C1-C2-C3-O4 113°; C2-C3-O4-C5 60°; C3-O4-C5-C6 -159°; C5-C6-C7-C8 -6°; C2-C3-O14-C15 150° | 3.6 |

O=C[C@@H]1CC[C@@H]1C(F)(F)F:

| conformer | shape | energy above the lowest (kJ/mol) |
| --- | --- | --- |
| 1 | O1-C2-C3-C4 -9°; C5-C6-C7-F8 -50° | 0.0 |
| 2 | O1-C2-C3-C4 -129°; C5-C6-C7-F8 73° | 4.1 |

O=C[C@@H]1CC[C@H]1C(F)(F)F:

| conformer | shape | energy above the lowest (kJ/mol) |
| --- | --- | --- |
| 1 | O1-C2-C3-C4 98°; C5-C6-C7-F8 50° | 0.0 |
| 2 | O1-C2-C3-C4 -5°; C5-C6-C7-F8 170° | 0.6 |

CC(=O)OCc1ncc(/C=C/C(=N\O)C(=O)Oc2cccnc2)s1:

| conformer | shape | energy above the lowest (kJ/mol) |
| --- | --- | --- |
| 1 | C1-C2-O4-C5 180°; C2-O4-C5-C6 85°; O4-C5-C6-N7 109°; C8-C9-C10-C11 -180°; C10-C11-C12-N13 179° | 0.0 |
| 2 | C1-C2-O4-C5 -179°; C2-O4-C5-C6 85°; O4-C5-C6-N7 109°; C8-C9-C10-C11 179°; C10-C11-C12-N13 180° | 0.0 |
| 3 | C1-C2-O4-C5 179°; C2-O4-C5-C6 84°; O4-C5-C6-N7 107°; C8-C9-C10-C11 -6°; C10-C11-C12-N13 179° | 7.3 |
| 4 | C1-C2-O4-C5 179°; C2-O4-C5-C6 -83°; O4-C5-C6-N7 -106°; C8-C9-C10-C11 0°; C10-C11-C12-N13 -177° | 8.6 |
| 5 | C1-C2-O4-C5 180°; C2-O4-C5-C6 -83°; O4-C5-C6-N7 166°; C8-C9-C10-C11 -3°; C10-C11-C12-N13 179° | 12.3 |